Conformers of COCOC(=O)[C@@H](O)C(F)(F)F (calculated, gas phase, atoms numbered as in the SMILES, hydrogens last, machine-learned potential, ±0.1 kcal/mol)

conformer	shape	energy above the lowest (kcal/mol)
1	C1-O2-C3-O4 -68°; O2-C3-O4-C5 -81°; C3-O4-C5-O6 -8°; O4-C5-C7-O8 167°; C5-C7-O8-H19 16°; hydrogen bond O8-H···O6 2.06 Å	0.00
2	C1-O2-C3-O4 71°; O2-C3-O4-C5 -177°; C3-O4-C5-O6 -4°; O4-C5-C7-O8 169°; C5-C7-O8-H19 14°; hydrogen bond O8-H···O6 2.05 Å	0.44
3	C1-O2-C3-O4 -71°; O2-C3-O4-C5 -178°; C3-O4-C5-O6 -3°; O4-C5-C7-O8 166°; C5-C7-O8-H19 18°; hydrogen bond O8-H···O6 2.06 Å	1.08
4	C1-O2-C3-O4 -70°; O2-C3-O4-C5 -174°; C3-O4-C5-O6 -2°; O4-C5-C7-O8 172°; C5-C7-O8-H19 12°; hydrogen bond O8-H···O6 2.04 Å	1.08
5	C1-O2-C3-O4 -73°; O2-C3-O4-C5 176°; C3-O4-C5-O6 1°; O4-C5-C7-O8 -34°; C5-C7-O8-H19 41°	2.86